Conformers (calculated, gas phase, atoms numbered as in the SMILES, hydrogens last, machine-learned potential, ±0.1 kcal/mol)

CC#CCOC(=O)CCOC:

conformer	shape	energy above the lowest (kcal/mol)
1	C3-C4-O5-C6 180°; C4-O5-C6-O7 0°; O5-C6-C8-C9 145°; C6-C8-C9-O10 -69°; C8-C9-O10-C11 173°	0.00
2	C3-C4-O5-C6 82°; C4-O5-C6-O7 2°; O5-C6-C8-C9 -139°; C6-C8-C9-O10 68°; C8-C9-O10-C11 -174°	0.09
3	C3-C4-O5-C6 82°; C4-O5-C6-O7 3°; O5-C6-C8-C9 -172°; C6-C8-C9-O10 -179°; C8-C9-O10-C11 180°	0.29
4	C3-C4-O5-C6 83°; C4-O5-C6-O7 2°; O5-C6-C8-C9 154°; C6-C8-C9-O10 -71°; C8-C9-O10-C11 172°	0.38
5	C3-C4-O5-C6 -177°; C4-O5-C6-O7 2°; O5-C6-C8-C9 49°; C6-C8-C9-O10 60°; C8-C9-O10-C11 -175°	0.43

CO[C@@H]1C[C@@H]2C[C@H](B(O)O)[C@H](C)[C@]2(O)N1:

conformer	shape	energy above the lowest (kcal/mol)
1	C1-O2-C3-C4 -176°; C6-C7-B8-O9 -84°; C7-B8-O9-H26 2°; C7-B8-O10-H27 -177°; C11-C13-O14-H32 -38°; hydrogen bond O9-H···N15 1.85 Å	0.00
2	C1-O2-C3-C4 -73°; C6-C7-B8-O9 -176°; C7-B8-O9-H26 7°; C7-B8-O10-H27 179°; C11-C13-O14-H32 174°	4.95
3	C1-O2-C3-C4 -177°; C6-C7-B8-O9 170°; C7-B8-O9-H26 -1°; C7-B8-O10-H27 0°; C11-C13-O14-H32 40°	7.17
4	C1-O2-C3-C4 -179°; C6-C7-B8-O9 171°; C7-B8-O9-H26 178°; C7-B8-O10-H27 -180°; C11-C13-O14-H32 169°	8.22
5	C1-O2-C3-C4 -172°; C6-C7-B8-O9 131°; C7-B8-O9-H26 179°; C7-B8-O10-H27 -180°; C11-C13-O14-H32 -96°; hydrogen bond N15-H···O10 2.22 Å	8.46

CCc1ccc2ccc(S)cc2n1:

conformer	shape	energy above the lowest (kcal/mol)
1	C1-C2-C3-C4 104°; C8-C9-S10-H23 -179°	0.00
2	C1-C2-C3-C4 88°; C8-C9-S10-H23 4°	0.24
3	C1-C2-C3-C4 -86°; C8-C9-S10-H23 -101°	1.44